Bond strengths of CP(C)(=O)c1cccc(S)c1 (calculated, gas phase, 298.15 K, from a machine-learned potential, ±2 kJ/mol):

bond,radicals formed,bond dissociation enthalpy (kJ/mol)
C-P,[CH3] (methyl radical) + C[P](=O)c1cccc(S)c1,357.8
C-P,C[P](C)=O + Sc1c[c]ccc1,407.2
C-S,CP(C)(=O)c1c[c]ccc1 + [SH] (sulfanyl radical),368.1
C-H,[CH2]P(C)(=O)c1cccc(S)c1 + [H] (hydrogen atom),430.5
C-H,CP(C)(=O)c1[c]ccc(S)c1 + [H] (hydrogen atom),469.5
C-H,CP(C)(=O)c1c[c]cc(S)c1 + [H] (hydrogen atom),471.6
C-H,CP(C)(=O)c1cc[c]c(S)c1 + [H] (hydrogen atom),473.8
S-H,CP(C)(=O)c1cccc([S])c1 + [H] (hydrogen atom),338.5
C-H,CP(C)(=O)c1[c]c(S)ccc1 + [H] (hydrogen atom),470.1